Reaction enthalpies from bond strengths, calculated (isolated molecules, 298.15 K, bond dissociation enthalpies in kcal/mol, ±0.5 kcal/mol):

N#CC1CCCCCN1 + ClCl -> Cl + N#CC1CC(Cl)CCCN1: ΔH -30.9 kcal/mol
  broken: H-C in N#CC1CCCCCN1 98.0, Cl-Cl in ClCl 57.8
  formed: H-Cl in Cl 103.0, C-Cl in N#CC1CC(Cl)CCCN1 83.7

N#CC1CCCOC1 + Cl -> N#CC1(Cl)CCCOC1 + [H][H]: ΔH 17.7 kcal/mol
  broken: C-H in N#CC1CCCOC1 92.3, Cl-H in Cl 103.0
  formed: C-Cl in N#CC1(Cl)CCCOC1 73.5, H-H in [H][H] 104.1